# Enthalpies of homolysis, calculated (isolated molecules, 298.15 K, some bonds left out, ±0.5 kcal/mol)

## CC(=O)NN1CCOC(CO)C1

bond	radicals formed	enthalpy of homolysis (kcal/mol)
O-H	CC(=O)NN1CCOC(C[O])C1 + [H] (hydrogen atom)	106.1
C-H	[CH2]C(=O)NN1CCOC(CO)C1 + [H] (hydrogen atom)	98.7
C-H	CC(=O)NN1C[CH]OC(CO)C1 + [H] (hydrogen atom)	97.8
C-H	CC(=O)NN1CCO[C](CO)C1 + [H] (hydrogen atom)	97.3
C-H	CC(=O)NN1CCOC([CH]O)C1 + [H] (hydrogen atom)	97.0
C-H	CC(=O)NN1[CH]C(CO)OCC1 + [H] (hydrogen atom)	95.9
C-O	[CH2]C1CN(NC(C)=O)CCO1 + [OH] (hydroxyl radical)	95.4
C-H	CC(=O)NN1[CH]COC(CO)C1 + [H] (hydrogen atom)	94.5
C-C	CC(=O)NN1C[CH]OCC1 + [CH2]O	87.5
C-C	[CH3] (methyl radical) + O=[C]NN1CCOC(CO)C1	87.1
N-H	CC(=O)[N]N1CCOC(CO)C1 + [H] (hydrogen atom)	86.1
C-N	C[C]=O (acetyl radical) + [NH]N1CCOC(CO)C1	76.2
N-N	CC([NH])=O + OCC1C[N]CCO1	71.0

## CSc1cnno1

bond	radicals formed	enthalpy of homolysis (kcal/mol)
C-H	CSc1[c]nno1 + [H] (hydrogen atom)	121.9
C-H	[CH2]Sc1cnno1 + [H] (hydrogen atom)	96.0
C-S	[CH3] (methyl radical) + [S]c1cnno1	68.5